Tautomeric equilibria (calculated, gas phase, 298.15 K, machine-learned potential, ±1.7 kJ/mol)

| tautomer A | tautomer B | ΔH (A to B) (kJ/mol) | ΔG (A to B) (kJ/mol) |
| --- | --- | --- | --- |
| C=Cc1cnc(O)nc1 | CC=C1C=NC(=O)N=C1 | 75 | 73 |
| C=Cc1cnc(O)nc1 | C=Cc1cnc(=O)[nH]c1 | 11 | 10 |
| C=Cc1cnc(OC(C)=O)nc1 | C=Cc1cnc(OC(=C)O)nc1 | 89 | 94 |
| C=Cc1ncc(C(N)=O)cn1 | C=Cc1ncc(C(=N)O)cn1 | 47 | 49 |
| C=Cc1ncc(N)cn1 | CC=C1N=CC(=N)C=N1 | 75 | 75 |